**Conformers, calculated (gas phase, atoms numbered as in the SMILES, hydrogens last, ±0.4 kJ/mol)**

**C#C[C@H]1[C@H](C(=O)Nc2nnc[nH]2)C[C@H]2CCN[C@@]21[C@H](N)Br**

| conformer | shape | energy above the lowest (kJ/mol) |
| --- | --- | --- |
| 1 | C3-C4-C5-O6 -114°; C4-C5-N7-C8 -176°; C5-N7-C8-N9 177°; N17-C18-C19-N20 74°; C18-C19-N20-H37 -61°; hydrogen bond N12-H···O6 2.08 Å | 0.0 |
| 2 | C3-C4-C5-O6 -110°; C4-C5-N7-C8 -175°; C5-N7-C8-N9 177°; N17-C18-C19-N20 170°; C18-C19-N20-H37 -73°; hydrogen bond N12-H···O6 2.07 Å | 5.0 |
| 3 | C3-C4-C5-O6 -106°; C4-C5-N7-C8 -174°; C5-N7-C8-N9 175°; N17-C18-C19-N20 -58°; C18-C19-N20-H37 48°; hydrogen bond N12-H···O6 2.08 Å | 21.7 |

**C#C[C@H]1[C@H](C(=O)Nc2nnc[nH]2)C[C@@H]2CCN[C@@]21[C@@H](N)Br**

| conformer | shape | energy above the lowest (kJ/mol) |
| --- | --- | --- |
| 1 | C3-C4-C5-O6 53°; C4-C5-N7-C8 171°; C5-N7-C8-N9 -166°; N17-C18-C19-N20 168°; C18-C19-N20-H37 -175°; hydrogen bond N12-H···O6 2.06 Å | 0.0 |
| 2 | C3-C4-C5-O6 -106°; C4-C5-N7-C8 -176°; C5-N7-C8-N9 177°; N17-C18-C19-N20 50°; C18-C19-N20-H37 63°; hydrogen bond N12-H···O6 2.07 Å | 3.9 |
| 3 | C3-C4-C5-O6 -130°; C4-C5-N7-C8 176°; C5-N7-C8-N9 -180°; N17-C18-C19-N20 -53°; C18-C19-N20-H37 58°; hydrogen bond N12-H···O6 2.09 Å | 5.6 |
| 4 | C3-C4-C5-O6 -101°; C4-C5-N7-C8 -175°; C5-N7-C8-N9 174°; N17-C18-C19-N20 58°; C18-C19-N20-H37 66°; hydrogen bond N12-H···O6 2.07 Å | 13.1 |
| 5 | C3-C4-C5-O6 -109°; C4-C5-N7-C8 -175°; C5-N7-C8-N9 175°; N17-C18-C19-N20 -56°; C18-C19-N20-H37 177°; hydrogen bond N12-H···O6 2.08 Å | 14.1 |

**CC(C)(C)c1cncc(N)c1**

| conformer | shape | energy above the lowest (kJ/mol) |
| --- | --- | --- |
| 1 | C1-C2-C5-C6 1°; C8-C9-N10-H23 -26° | 0.0 |
| 2 | C1-C2-C5-C6 179°; C8-C9-N10-H23 -25° | 0.0 |

**C=CCBCCC(C)=O**

| conformer | shape | energy above the lowest (kJ/mol) |
| --- | --- | --- |
| 1 | C1-C2-C3-B4 -106°; C2-C3-B4-C5 112°; C3-B4-C5-C6 -1°; B4-C5-C6-C7 -67°; C5-C6-C7-C8 -51° | 0.0 |
| 2 | C1-C2-C3-B4 -79°; C2-C3-B4-C5 101°; C3-B4-C5-C6 -141°; B4-C5-C6-C7 -176°; C5-C6-C7-C8 88° | 2.1 |
| 3 | C1-C2-C3-B4 -115°; C2-C3-B4-C5 -3°; C3-B4-C5-C6 177°; B4-C5-C6-C7 -178°; C5-C6-C7-C8 -84° | 4.9 |

**CC(=O)O[C@H](C=O)Cc1ccc(C(F)(F)F)cc1**

| conformer | shape | energy above the lowest (kJ/mol) |
| --- | --- | --- |
| 1 | C1-C2-O4-C5 -178°; C2-O4-C5-C6 -159°; O4-C5-C6-O7 -157°; O4-C5-C8-C9 47°; C5-C8-C9-C10 -92° | 0.0 |
| 2 | C1-C2-O4-C5 -177°; C2-O4-C5-C6 -160°; O4-C5-C6-O7 -157°; O4-C5-C8-C9 45°; C5-C8-C9-C10 -93° | 0.0 |
| 3 | C1-C2-O4-C5 -178°; C2-O4-C5-C6 -67°; O4-C5-C6-O7 176°; O4-C5-C8-C9 63°; C5-C8-C9-C10 -85° | 0.9 |
| 4 | C1-C2-O4-C5 -178°; C2-O4-C5-C6 -154°; O4-C5-C6-O7 -130°; O4-C5-C8-C9 -160°; C5-C8-C9-C10 -102° | 2.9 |
| 5 | C1-C2-O4-C5 175°; C2-O4-C5-C6 58°; O4-C5-C6-O7 -164°; O4-C5-C8-C9 -51°; C5-C8-C9-C10 97° | 3.1 |

**N#CC/C=C(/c1ccc(C#N)cc1)C1CC1**

| conformer | shape | energy above the lowest (kJ/mol) |
| --- | --- | --- |
| 1 | C2-C3-C4-C5 -111°; C4-C5-C6-C7 -33°; C4-C5-C14-C15 59° | 0.0 |
| 2 | C2-C3-C4-C5 -118°; C4-C5-C6-C7 146°; C4-C5-C14-C15 132° | 0.1 |
| 3 | C2-C3-C4-C5 70°; C4-C5-C6-C7 -37°; C4-C5-C14-C15 71° | 1.9 |
| 4 | C2-C3-C4-C5 105°; C4-C5-C6-C7 -32°; C4-C5-C14-C15 -104° | 5.8 |